Distorted molecules: computed positions (Å), relaxed positions (Å), forces (kcal/mol/Å, ±0.2) and work on the way back, half of force times distance (kcal/mol); atoms in the order of the SMILES, hydrogens last

CC(C)[C@H]1CC[C@@H]1O:

atom x y z x0 y0 z0 Fx Fy Fz work
C1 -0.929 2.115 0.549 -0.915 2.048 0.602 76.1 -111.2 135.2 7.8
C2 -0.422 0.567 0.878 -0.397 0.646 0.896 54.4 84.0 28.7 4.3
C3 -1.366 -0.194 1.727 -1.438 -0.180 1.642 -89.5 82.3 -63.8 6.5
C4 -0.002 -0.072 -0.369 0.028 -0.052 -0.379 27.8 31.0 32.1 0.6
C5 1.198 0.450 -1.121 1.240 0.477 -1.182 33.2 1.3 -29.9 1.6
C6 1.525 -1.052 -1.476 1.605 -0.987 -1.517 123.2 46.2 -94.4 8.4
C7 0.786 -1.293 -0.319 0.770 -1.401 -0.294 -40.9 -140.3 89.4 9.0
O8 0.025 -2.511 -0.317 0.055 -2.611 -0.303 11.7 -14.2 41.3 1.2
H9 -0.189 2.502 0.010 -0.173 2.645 0.072 63.3 55.7 -37.9 3.3
H10 -1.243 2.450 1.510 -1.178 2.571 1.522 15.4 28.8 16.2 2.3
H11 -1.750 2.021 0.093 -1.812 1.997 -0.019 -144.1 -15.7 -98.2 10.2
H12 0.608 0.684 1.384 0.493 0.735 1.529 -35.1 3.1 0.8 2.2
H13 -1.690 0.255 2.646 -1.712 0.292 2.585 4.0 7.4 9.7 -0.2
H14 -1.147 -1.140 1.813 -1.070 -1.184 1.852 41.0 -115.1 23.3 4.6
H15 -2.317 -0.306 1.061 -2.344 -0.278 1.041 23.0 10.3 26.5 -0.4
H16 -0.834 -0.200 -0.946 -0.831 -0.166 -1.051 -47.4 -12.3 -50.3 2.4
H17 1.169 1.102 -1.948 1.049 1.153 -2.012 -16.4 19.9 -23.5 2.2
H18 2.010 0.831 -0.530 1.976 0.929 -0.515 0.6 3.3 20.6 0.3
H19 1.248 -1.302 -2.522 1.112 -1.309 -2.435 -19.9 -3.2 22.9 2.4
H20 2.652 -1.317 -1.481 2.652 -1.277 -1.549 -39.7 7.7 6.5 -0.1
H21 1.484 -1.498 0.587 1.388 -1.428 0.604 -28.8 26.0 -28.6 2.0
H22 -0.479 -2.615 -1.099 -0.498 -2.621 -1.087 -11.8 5.1 -26.7 -0.1

Sum of the work: 70.4 kcal/mol. Energy above the relaxed shape: 68.9 kcal/mol

N#CC/C=C/OCCN:

atom x y z x0 y0 z0 Fx Fy Fz work
N1 -1.772 -2.687 3.556 -1.782 -2.715 3.559 -5.0 -1.7 4.2 0.1
C2 -1.223 -2.745 2.543 -1.195 -2.732 2.563 7.7 4.8 -4.3 0.1
C3 -0.432 -2.729 1.297 -0.434 -2.732 1.308 -6.9 13.1 19.6 0.1
C4 -0.151 -1.322 0.845 -0.136 -1.340 0.830 0.1 -3.2 -12.3 0.1
C5 -0.588 -0.918 -0.365 -0.566 -0.922 -0.362 6.8 1.7 1.3 0.1
O6 -0.374 0.293 -0.945 -0.377 0.286 -0.929 -7.2 -7.6 1.9 0.1
C7 0.358 1.243 -0.174 0.349 1.238 -0.156 -40.6 13.0 22.8 0.4
C8 0.432 2.521 -0.979 0.447 2.496 -0.978 21.7 -30.1 5.2 0.5
N9 1.238 2.221 -2.147 1.253 2.244 -2.165 10.4 27.3 -18.6 0.6
H10 -1.000 -3.244 0.559 -1.008 -3.279 0.561 -7.3 -12.2 -15.7 0.2
H11 0.467 -3.289 1.516 0.484 -3.294 1.484 7.6 -2.8 -3.4 0.1
H12 0.457 -0.716 1.507 0.433 -0.701 1.489 -4.9 1.7 -4.5 0.1
H13 -1.153 -1.584 -1.040 -1.141 -1.567 -1.014 7.1 10.2 11.5 0.3
H14 -0.193 1.442 0.788 -0.181 1.421 0.783 10.3 -6.7 -16.6 0.2
H15 1.307 0.821 0.041 1.346 0.847 0.057 25.1 -3.1 4.5 0.5
H16 -0.570 2.820 -1.202 -0.567 2.850 -1.193 -16.6 10.8 -1.5 0.1
H17 0.957 3.273 -0.385 0.943 3.254 -0.373 -5.3 -0.1 -1.4 0.0
H18 0.805 1.527 -2.746 0.789 1.560 -2.748 -2.5 4.6 3.7 0.1
H19 1.354 3.090 -2.689 1.345 3.086 -2.717 -0.5 -19.7 3.8 0.0

Sum of the work: 3.6 kcal/mol. Energy above the relaxed shape: 3.6 kcal/mol